## Calculated reaction enthalpies from bond strengths (gas phase, 298.15 K, bond dissociation enthalpies in kJ/mol, ±2 kJ/mol)

Cc1ccc(NN)cc1 + CCl → CNN + Cc1ccc(Cl)cc1
Broken: N-C in Cc1ccc(NN)cc1 350.5, C-Cl in CCl 349.7
Formed: N-C in CNN 275.2, C-Cl in Cc1ccc(Cl)cc1 406.8
ΔH = 700.2 - 682.0 = 18.2 kJ/mol

O=C(OCF)OC[N+](=O)[O-] + [H][H] → O=COCF + O=[N+]([O-])CO
Broken: C-O in O=C(OCF)OC[N+](=O)[O-] 420.9, H-H in [H][H] 435.4
Formed: C-H in O=COCF 413.4, O-H in O=[N+]([O-])CO 453.5
ΔH = 856.3 - 866.9 = -10.6 kJ/mol